# Geometry, calculated (isolated molecules, Å, at the energy minimum)

25
C10H13NSi
N -0.9319 -2.0134 2.0858
H 0.7707 -0.9827 -2.5236
H 0.0116 0.4193 -3.2783
C -0.8979 -1.1936 1.0235
H 0.1085 -2.7496 3.6904
H -2.0803 1.6314 -0.5868
C 0.2091 -0.4039 0.6537
C -3.1172 -1.1248 -0.4155
H 2.7105 0.8441 -1.0213
C -2.1075 -1.1607 0.2443
C 1.9019 1.5674 -0.9075
C -0.0203 -0.2402 -2.4091
H 2.1782 -1.4487 3.2287
H 2.1006 2.1648 -0.0168
H 1.9398 2.2389 -1.7673
H -4.0099 -1.0998 -0.9902
H 2.2211 0.0636 1.2602
H -0.9765 -0.7609 -2.4108
C 1.3180 -1.3552 2.5819
H -0.9057 2.6513 0.2464
C 0.1629 -2.0815 2.8406
C -1.0826 2.0618 -0.6543
C 1.3321 -0.5131 1.4790
Si 0.2244 0.7448 -0.8442
H -1.0597 2.7406 -1.5087

Structure: C#Cc1ncccc1[Si](C)(C)C

18
C8H9N
H -0.3486 -2.6459 2.1368
C -1.8730 -1.9002 0.8145
H 1.7917 2.5122 -1.3714
H 0.6571 1.4394 -2.1929
C 2.3768 0.7433 0.4097
H 0.0817 2.5282 -0.9381
H 3.1721 1.4323 0.1626
C 1.1870 0.8349 -0.1952
N 0.3586 -1.0490 1.0693
H 2.5593 -0.0188 1.1512
C 0.0965 -0.1117 0.1420
C -0.6031 -1.9087 1.3857
C -2.1468 -0.9349 -0.1402
H -1.3425 0.7317 -1.2229
C 0.9139 1.8864 -1.2313
H -2.6126 -2.6273 1.1149
C -1.1509 -0.0289 -0.4817
H -3.1173 -0.8829 -0.6130

Structure: C=C(C)c1ccccn1 (2-isopropenylpyridine)

32
C15H15NO
H -3.2666 -1.7571 -1.3902
C -1.0964 3.7766 0.1896
C -1.2014 -2.2479 -1.6335
H 1.5765 3.3567 2.1955
O -1.5638 -3.4369 -2.1818
C -0.6692 0.2448 -0.4674
H 0.1019 -4.5874 -1.7287
C -1.9867 -0.1847 -0.6731
H 0.1043 -3.8454 -3.3484
C 0.1136 -1.8291 -1.4583
H 3.2853 1.6622 0.9468
H -2.7983 0.4671 -0.3842
C 0.7859 3.1386 1.4899
H 0.9434 -2.4442 -1.7700
H 0.3190 0.1217 3.2848
C 2.8248 0.8636 1.5123
H 0.0872 -0.8443 1.8368
H 1.5687 -1.0297 2.7879
N -1.2705 2.5371 -0.2639
C -0.5199 -4.3039 -2.5796
C 0.8335 -0.3135 2.4266
C -2.2527 -1.4161 -1.2388
C 0.3668 -0.5873 -0.8767
C -0.0697 4.1364 1.0502
C 0.6176 1.8256 1.0517
H 3.4753 0.1345 1.9757
H -1.8101 4.5125 -0.1581
H 0.0409 5.1590 1.3798
H -1.0034 -5.1863 -2.9850
C -0.4242 1.5752 0.1355
C 1.4962 0.7720 1.6265
H 1.3920 -0.2698 -0.7516

Structure: C=C(C)c1cccnc1-c1ccc(OC)cc1

27
C13H12N2
H -3.1423 -2.2448 -1.1978
N -1.9614 -3.3945 0.0283
H 0.8122 -0.1192 -3.1869
H -0.8118 2.7949 -1.6282
H -1.9655 -0.1185 -0.7485
C 1.4133 2.4820 1.8562
C 0.5361 1.1865 0.0223
H -0.6709 -4.3319 1.3255
C -1.6381 -1.0287 -0.2676
H 0.5920 -2.2783 1.9270
H -0.4469 1.8920 -3.2024
C -2.2985 -2.2253 -0.5201
C -0.3398 1.9606 -2.1288
H 2.1031 -0.0528 -1.9771
C 1.0632 1.4366 2.6993
C 0.3422 1.0367 -1.4447
C -0.9330 -3.3798 0.8822
C 1.0235 -0.1199 -2.1197
C -0.2175 -2.2376 1.2134
H 1.8887 3.3688 2.2483
C 1.1568 2.3404 0.5021
H 1.4489 3.1078 -0.2019
C 0.1778 0.2096 0.9696
H 1.2689 1.4871 3.7607
H 0.7018 -1.0733 -1.7028
C -0.5624 -1.0269 0.6169
N 0.4598 0.3284 2.2745

Structure: C=C(C)c1cccnc1-c1ccncc1

23
C11H11N
C -2.2324 1.2216 0.3645
C 0.7788 -2.5113 1.8844
C -0.9080 1.0924 0.4776
C 0.9471 -0.3607 -2.3339
H -2.8975 0.4017 0.5973
C -0.5841 -0.5989 2.2855
C -0.0279 -1.7821 2.7484
H -1.2130 0.0084 2.9220
H -2.6738 2.1466 0.0196
H -0.4878 3.0753 -0.2208
C 0.0450 2.2113 0.1709
H 0.5774 2.5097 1.0756
H 1.2377 -3.4365 2.2079
H 1.0343 1.0574 -3.8877
C -0.3264 -0.1767 0.9843
H 0.4891 -0.5469 -4.3772
H -0.2096 -2.1316 3.7540
C 1.1799 -0.0097 -3.7295
N 1.0371 -2.1441 0.6307
H 2.1947 -0.2664 -4.0267
H 0.7918 1.8969 -0.5568
C 0.4933 -0.9994 0.1892
C 0.7543 -0.6570 -1.1793

Structure: C=C(C)c1cccnc1C#CC

23
C10H11NO
O -0.9868 -2.1933 -1.7864
H -0.0890 2.3899 2.0866
C 0.3966 -0.9324 -0.3603
C -0.9087 0.1178 -2.3298
H -1.9424 0.0622 -2.6600
C -0.6887 2.3205 1.1813
H -0.7255 1.0556 -1.8155
C -0.9083 0.8829 0.8206
C -2.1252 0.3404 0.7044
C 0.3003 0.0430 0.6444
C -0.5791 -1.0901 -1.4871
C 1.4900 -1.7952 -0.3424
H 1.5558 -2.5759 -1.0877
C 2.4774 -1.6183 0.6116
C 2.3326 -0.5724 1.5159
H -2.2622 -0.7113 0.4924
H -0.2679 0.0710 -3.2121
H -0.1364 2.8351 0.3929
H 3.0984 -0.3749 2.2550
H 3.3476 -2.2567 0.6470
N 1.2729 0.2331 1.5480
H -1.6377 2.8291 1.3345
H -3.0138 0.9398 0.8465

Structure: C=C(C)c1ncccc1C(C)=O